## Calculated electron affinities of radicals (isolated molecules, 298.15 K, machine-learned potential, ±0.02 eV)

radical: anion; electron affinity (eV)
OB(O)C1CCC[N]1: OB(O)C1CCC[N-]1; 1.109
[O]B(O)C1CCCN1: [O-]B(O)C1CCCN1; 2.837
[O]B(O)C1CCCNC1: [O-]B(O)C1CCCNC1; 3.277